Isomers (computed, gas phase, 298.15 K)

**C10H10Cl2 (±0.2 kcal/mol)**

| isomer | relative enthalpy (kcal/mol) |
| --- | --- |
| ClCC/C=C/c1ccc(Cl)cc1 | 0.0 |
| ClCC/C=C\c1ccc(Cl)cc1 | 2.0 |

**C11H13NO (±0.2 kcal/mol)**

| isomer | relative enthalpy (kcal/mol) |
| --- | --- |
| NC/C=C/C=C/C=C/c1ccco1 | 0.0 |
| NC/C=C/C=C\C=C\c1ccco1 | 0.5 |
| NC/C=C/C=C/C=C\c1ccco1 | 0.6 |
| NC/C=C/C=C\C=C/c1ccco1 | 2.4 |

**C6H6O5 (±0.5 kcal/mol)**

| isomer | relative enthalpy (kcal/mol) |
| --- | --- |
| COC(=O)C(=O)CC(=O)C=O | 0.0 |
| O=C(O)C(=O)CC(=O)[C@@H]1CO1 | 5.6 |